Relaxed molecules: calculated positions (Å); atoms in the order of the SMILES, hydrogens last

atom x y z
N1 -0.828 1.277 0.888
C2 -0.658 0.044 0.163
C3 0.126 0.136 -1.170
N4 1.012 -0.907 -0.645
C5 0.438 -0.964 0.597
O6 0.721 -1.547 1.609
H7 0.073 1.671 1.133
H8 -1.314 1.103 1.757
H9 -1.623 -0.446 0.047
H10 -0.417 -0.146 -2.068
H11 0.612 1.102 -1.307
H12 1.856 -1.318 -1.003

Bonds of each atom but hydrogen, with their lengths:
N1: C2 1.440, H7 1.013, H8 1.011
C2: N1 1.440, C3 1.549, C5 1.551, H9 1.088
C3: C2 1.549, N4 1.466, H10 1.087, H11 1.090
N4: C3 1.466, C5 1.369, H12 1.005
C5: C2 1.551, N4 1.369, O6 1.202
O6: C5 1.202

Double bond: C5=O6

SMILES: N[C@H]1CNC1=O


atom x y z
O1 1.052 -0.915 0.652
C2 0.624 -0.261 -0.284
C3 1.388 -0.165 -1.572
O4 2.579 -0.897 -1.523
C5 -0.710 0.485 -0.176
O6 -1.082 1.097 -1.158
B7 -1.551 0.423 1.207
O8 -1.113 -0.286 2.269
O9 -2.705 1.117 1.230
H10 0.739 -0.518 -2.378
H11 1.580 0.893 -1.771
H12 2.630 -1.292 -0.645
H13 -0.272 -0.721 2.076
H14 -3.159 1.037 2.073

Bonds of each atom but hydrogen, with their lengths:
O1: C2 1.219
C2: O1 1.219, C3 1.501, C5 1.532
C3: C2 1.501, O4 1.399, H10 1.093, H11 1.094
O4: C3 1.399, H12 0.964
C5: C2 1.532, O6 1.215, B7 1.620
O6: C5 1.215
B7: C5 1.620, O8 1.350, O9 1.347
O8: B7 1.350, H13 0.966
O9: B7 1.347, H14 0.961

Double bonds: O1=C2, C5=O6

SMILES: O=C(CO)C(=O)B(O)O